Conformers (calculated, gas phase, atoms numbered as in the SMILES, hydrogens last, from a machine-learned potential, ±0.004 eV)

**C=CC[C@@H]1O[C@H]1C#N**

conformer: shape, energy above the lowest (eV)
1: C1-C2-C3-C4 119°; C2-C3-C4-O5 40°, 0.000
2: C1-C2-C3-C4 -119°; C2-C3-C4-O5 -76°, 0.011
3: C1-C2-C3-C4 115°; C2-C3-C4-O5 160°, 0.016
4: C1-C2-C3-C4 -7°; C2-C3-C4-O5 159°, 0.019
5: C1-C2-C3-C4 -118°; C2-C3-C4-O5 162°, 0.021

**C=CCNC(=O)N[SiH3]**

1: C1-C2-C3-N4 120°; C2-C3-N4-C5 84°; C3-N4-C5-O6 11°; N4-C5-N7-Si8 -177°, 0.000
2: C1-C2-C3-N4 -7°; C2-C3-N4-C5 91°; C3-N4-C5-O6 12°; N4-C5-N7-Si8 -178°, 0.011
3: C1-C2-C3-N4 120°; C2-C3-N4-C5 149°; C3-N4-C5-O6 -10°; N4-C5-N7-Si8 178°, 0.013
4: C1-C2-C3-N4 130°; C2-C3-N4-C5 -78°; C3-N4-C5-O6 -161°; N4-C5-N7-Si8 177°, 0.022
5: C1-C2-C3-N4 120°; C2-C3-N4-C5 162°; C3-N4-C5-O6 -8°; N4-C5-N7-Si8 21°, 0.087

**CC(=O)c1ncccc1C=O**

1: C1-C2-C4-N5 -21°; C8-C9-C10-O11 -21°, 0.000
2: C1-C2-C4-N5 -65°; C8-C9-C10-O11 156°, 0.160